Isomers of C12H21N3O3S2, calculated (isolated molecules, 298.15 K, ±0.013 eV)

isomer,enthalpy above the lowest of these (eV)
CNc1cscc1N[C@@H]1C[C@@](OC)(S(C)(=O)=O)CCN1,0.024
CNc1cscc1N[C@@H]1C[C@](OC)(S(C)(=O)=O)CCN1,0.000